Calculated geometry and vibrations (isolated molecules, Å, at the energy minimum)

**CP(C)[C@@]12CC[C@]1(C(F)(F)F)C[C@H](C(C)(C)C)C2, C14H24F3P**

42
CP(C)[C@@]12CC[C@]1(C(F)(F)F)C[C@H](C(C)(C)C)C2 C14H24F3P
C 1.025 -3.086 -1.020
P -0.782 -2.763 -0.978
C -1.024 -2.297 -2.741
C -0.896 -1.061 -0.244
C -2.419 -0.724 -0.107
C -2.356 -1.062 1.395
C -0.827 -0.911 1.323
C -0.040 -1.861 2.186
F -0.264 -1.612 3.487
F 1.287 -1.755 1.995
F -0.356 -3.145 1.982
C -0.322 0.528 1.505
C 0.641 0.768 0.337
C 1.051 2.232 0.089
C 1.969 2.284 -1.132
C 1.826 2.743 1.304
C -0.149 3.148 -0.150
C -0.019 0.046 -0.853
H 1.392 -3.321 -0.024
H 1.190 -3.958 -1.653
H 1.600 -2.253 -1.427
H -0.949 -3.200 -3.346
H -2.022 -1.884 -2.884
H -0.286 -1.577 -3.095
H -3.105 -1.319 -0.707
H -2.609 0.332 -0.295
H -2.875 -0.408 2.093
H -2.644 -2.096 1.574
H -1.175 1.205 1.437
H 0.138 0.679 2.480
H 1.564 0.226 0.565
H 2.821 1.614 -1.005
H 1.441 1.994 -2.041
H 2.354 3.295 -1.276
H 1.200 2.764 2.197
H 2.688 2.106 1.510
H 2.188 3.757 1.128
H 0.199 4.155 -0.386
H -0.784 3.221 0.733
H -0.762 2.809 -0.986
H -0.646 0.726 -1.435
H 0.739 -0.340 -1.533

Harmonic vibrations (cm^-1): 34, 54, 70, 92, 95, 116, 139, 171, 189, 196, 203, 223, 229, 251, 260, 269, 272, 282, 301, 307, 324, 332, 343, 368, 384, 416, 445, 480, 506, 514, 540, 585, 613, 667, 689, 723, 729, 779, 786, 824, 830, 871, 874, 898, 912, 923, 948, 950, 958, 961, 968, 974, 998, 1005, 1033, 1039, 1062, 1091, 1122, 1147, 1157, 1174, 1189, 1202, 1221, 1228, 1244, 1260, 1266, 1272, 1285, 1291, 1308, 1317, 1322, 1335, 1363, 1388, 1397, 1401, 1404, 1430, 1466, 1467, 1479, 1481, 1482, 1487, 1491, 1493, 1496, 1502, 1509, 1514, 1517, 1525, 3022, 3023, 3025, 3030, 3032, 3033, 3046, 3055, 3060, 3075, 3093, 3097, 3100, 3103, 3104, 3107, 3111, 3111, 3112, 3116, 3116, 3123, 3137, 3146
Zero-point energy: 943 kJ/mol
Entropy at 298.15 K (vibrations below 60 cm^-1 counted as 60): 593.5 J/(mol K)
Rotational constants (GHz): 0.490, 0.325, 0.261

**N[C@@H](NO)[C@@]1(C#CBr)C[C@H](N[C@H]2CC[C@@H](F)CC2)[C@H](C(F)(F)F)N1, C14H21BrF4N4O**

45
N[C@@H](NO)[C@@]1(C#CBr)C[C@H](N[C@H]2CC[C@@H](F)CC2)[C@H](C(F)(F)F)N1 C14H21BrF4N4O
N 4.133 2.053 -0.056
C 2.821 1.618 0.401
N 1.793 2.479 -0.156
O 2.101 3.822 0.205
C 2.471 0.152 0.057
C 3.465 -0.715 0.699
C 4.303 -1.415 1.213
Br 5.520 -2.484 1.979
C 1.035 -0.207 0.488
C 0.229 -0.195 -0.810
N -0.950 -1.037 -0.736
C -1.922 -0.630 0.279
C -2.404 0.818 0.167
C -3.432 1.142 1.248
C -4.596 0.175 1.223
F -5.295 0.361 0.023
C -4.142 -1.268 1.288
C -3.108 -1.582 0.213
C 1.248 -0.651 -1.860
C 1.398 -2.161 -2.010
F 0.356 -2.697 -2.648
F 2.488 -2.424 -2.761
F 1.564 -2.808 -0.859
N 2.478 -0.008 -1.418
H 4.292 1.730 -1.004
H 4.870 1.683 0.529
H 2.786 1.734 1.484
H 1.885 2.435 -1.169
H 3.062 3.881 0.075
H 1.007 -1.206 0.919
H 0.660 0.513 1.212
H 0.002 0.848 -1.054
H -1.415 -1.056 -1.638
H -1.438 -0.757 1.254
H -2.854 0.963 -0.819
H -1.567 1.514 0.248
H -2.965 1.080 2.235
H -3.806 2.159 1.132
H -5.302 0.396 2.024
H -3.714 -1.440 2.279
H -5.009 -1.922 1.192
H -2.752 -2.607 0.310
H -3.575 -1.492 -0.772
H 0.978 -0.299 -2.858
H 3.300 -0.494 -1.748

Harmonic vibrations (cm^-1): 20, 22, 31, 46, 52, 64, 71, 89, 98, 118, 130, 157, 177, 200, 211, 222, 236, 258, 268, 272, 285, 299, 317, 333, 367, 376, 383, 408, 425, 441, 472, 478, 498, 520, 535, 544, 590, 600, 624, 631, 653, 700, 704, 751, 763, 781, 785, 837, 847, 860, 864, 909, 916, 932, 936, 945, 976, 983, 993, 1025, 1057, 1073, 1078, 1089, 1094, 1106, 1121, 1125, 1135, 1147, 1166, 1176, 1187, 1190, 1202, 1209, 1225, 1244, 1261, 1281, 1299, 1303, 1306, 1319, 1328, 1334, 1341, 1370, 1380, 1382, 1390, 1396, 1399, 1403, 1416, 1418, 1425, 1437, 1473, 1475, 1484, 1486, 1490, 1496, 1507, 1509, 1648, 2266, 3006, 3014, 3028, 3032, 3033, 3038, 3060, 3071, 3082, 3083, 3084, 3094, 3096, 3098, 3140, 3438, 3492, 3492, 3564, 3593, 3633
Zero-point energy: 956 kJ/mol
Entropy at 298.15 K (vibrations below 60 cm^-1 counted as 60): 686.4 J/(mol K)
Rotational constants (GHz): 0.247, 0.092, 0.085

**C=Cc1cc(NC(=O)N[C@@H]2C[C@H](S(C)(=O)=O)CO2)no1, C11H15N3O5S**

35
C=Cc1cc(NC(=O)N[C@@H]2C[C@H](S(C)(=O)=O)CO2)no1 C11H15N3O5S
C 0.660 7.342 -0.260
C 0.116 6.283 0.346
C 0.449 4.908 0.030
C 0.003 3.734 0.552
C 0.725 2.762 -0.188
N 0.689 1.383 -0.103
C -0.074 0.678 0.805
O -0.819 1.206 1.605
N 0.118 -0.678 0.728
C -0.744 -1.557 1.459
C -0.117 -2.943 1.603
C -0.606 -3.686 0.342
S 0.762 -3.927 -0.771
C 0.036 -4.676 -2.194
O 1.667 -4.865 -0.178
O 1.250 -2.626 -1.161
C -1.698 -2.756 -0.229
O -1.976 -1.820 0.793
N 1.529 3.301 -1.074
O 1.355 4.677 -0.937
H 0.372 8.344 0.019
H 1.398 7.222 -1.039
H -0.623 6.408 1.126
H -0.713 3.566 1.331
H 1.315 0.893 -0.719
H 0.667 -1.075 -0.021
H -1.002 -1.079 2.396
H -0.525 -3.432 2.483
H 0.966 -2.915 1.695
H -0.976 -4.682 0.575
H -0.706 -4.007 -2.621
H -0.397 -5.630 -1.908
H 0.854 -4.828 -2.895
H -2.619 -3.282 -0.464
H -1.338 -2.244 -1.127

Harmonic vibrations (cm^-1): 18, 29, 38, 48, 70, 86, 95, 100, 154, 162, 184, 199, 220, 237, 250, 271, 307, 324, 362, 365, 376, 398, 439, 498, 504, 524, 541, 563, 596, 625, 654, 690, 730, 750, 756, 777, 783, 791, 833, 834, 904, 938, 947, 956, 968, 970, 975, 998, 1004, 1009, 1030, 1038, 1053, 1075, 1096, 1106, 1136, 1161, 1173, 1216, 1244, 1256, 1269, 1296, 1317, 1332, 1336, 1344, 1353, 1364, 1389, 1407, 1430, 1462, 1463, 1466, 1496, 1514, 1521, 1568, 1585, 1637, 1704, 1778, 3021, 3061, 3093, 3105, 3129, 3148, 3161, 3163, 3167, 3175, 3192, 3260, 3312, 3548, 3625
Zero-point energy: 716 kJ/mol
Entropy at 298.15 K (vibrations below 60 cm^-1 counted as 60): 599.7 J/(mol K)
Rotational constants (GHz): 0.866, 0.116, 0.108

**C=CO[C@@H](/C=C/C#N)C1CC1, C9H11NO**

22
C=CO[C@@H](/C=C/C#N)C1CC1 C9H11NO
C -0.164 -2.690 0.793
C 0.818 -1.877 1.182
O 1.015 -0.575 0.845
C 0.162 -0.019 -0.144
C -1.161 0.413 0.417
C -1.462 0.403 1.717
C -2.726 0.869 2.194
N -3.748 1.245 2.590
C 0.875 1.155 -0.754
C 1.864 0.905 -1.850
C 0.537 1.535 -2.167
H -0.979 -2.385 0.156
H -0.154 -3.707 1.150
H 1.601 -2.205 1.849
H -0.009 -0.765 -0.930
H -1.880 0.786 -0.302
H -0.761 0.035 2.453
H 1.087 1.957 -0.060
H 2.744 1.528 -1.886
H 2.019 -0.121 -2.150
H -0.192 0.930 -2.688
H 0.513 2.584 -2.414

Harmonic vibrations (cm^-1): 64, 72, 83, 119, 129, 159, 201, 232, 269, 315, 379, 433, 498, 517, 600, 686, 712, 781, 821, 840, 840, 892, 905, 947, 975, 987, 990, 1006, 1046, 1058, 1080, 1106, 1136, 1201, 1207, 1222, 1239, 1282, 1302, 1322, 1356, 1370, 1429, 1449, 1477, 1520, 1678, 1695, 2278, 3005, 3145, 3152, 3177, 3178, 3180, 3207, 3209, 3234, 3247, 3274
Zero-point energy: 472 kJ/mol
Entropy at 298.15 K (vibrations below 60 cm^-1 counted as 60): 443.6 J/(mol K)
Rotational constants (GHz): 1.401, 0.727, 0.523

**C=C[C@@H]1NNCCC[C@H]1CCO, C9H18N2O**

30
C=C[C@@H]1NNCCC[C@H]1CCO C9H18N2O
C -1.571 -0.424 2.943
C -1.407 -0.580 1.630
C -0.924 0.496 0.698
N -1.937 0.858 -0.302
N -2.166 -0.080 -1.350
C -1.434 0.312 -2.549
C 0.085 0.219 -2.477
C 0.707 0.868 -1.242
C 0.414 0.102 0.052
C 1.536 0.286 1.076
C 2.776 -0.536 0.770
O 2.520 -1.934 0.797
H -1.945 -1.222 3.568
H -1.333 0.516 3.426
H -1.652 -1.536 1.175
H -0.764 1.408 1.284
H -2.822 0.983 0.172
H -1.911 -1.021 -1.066
H -1.799 -0.311 -3.368
H -1.734 1.339 -2.758
H 0.497 0.674 -3.381
H 0.385 -0.833 -2.495
H 1.789 0.900 -1.387
H 0.370 1.902 -1.141
H 0.374 -0.965 -0.189
H 1.811 1.345 1.123
H 1.181 0.010 2.073
H 3.143 -0.331 -0.235
H 3.576 -0.279 1.470
H 2.237 -2.165 1.684

Harmonic vibrations (cm^-1): 48, 56, 87, 109, 150, 190, 237, 268, 279, 297, 319, 336, 364, 389, 447, 482, 511, 538, 613, 689, 768, 792, 829, 864, 880, 903, 937, 941, 948, 967, 986, 1017, 1031, 1073, 1084, 1101, 1112, 1127, 1150, 1178, 1193, 1205, 1238, 1252, 1265, 1299, 1321, 1324, 1342, 1347, 1369, 1381, 1392, 1396, 1402, 1411, 1427, 1460, 1476, 1482, 1486, 1493, 1498, 1508, 1520, 1684, 3008, 3011, 3012, 3024, 3026, 3033, 3042, 3059, 3061, 3076, 3100, 3100, 3127, 3140, 3230, 3460, 3516, 3839
Zero-point energy: 713 kJ/mol
Entropy at 298.15 K (vibrations below 60 cm^-1 counted as 60): 462.3 J/(mol K)
Rotational constants (GHz): 1.057, 0.757, 0.512

**CC(=O)NCC1CCCCCC1, C10H19NO**

31
CC(=O)NCC1CCCCCC1 C10H19NO
C 4.133 1.080 -1.322
C 2.954 0.146 -1.443
O 3.090 -1.065 -1.462
N 1.743 0.754 -1.554
C 0.505 0.025 -1.733
C -0.414 0.083 -0.514
C -1.782 -0.468 -0.926
C -2.733 -0.839 0.213
C -2.723 0.109 1.415
C -1.657 -0.248 2.449
C -0.211 -0.003 2.028
C 0.210 -0.617 0.694
H 3.851 2.082 -1.004
H 4.840 0.657 -0.615
H 4.624 1.147 -2.292
H 1.713 1.757 -1.520
H 0.782 -1.008 -1.943
H -0.017 0.420 -2.608
H -0.536 1.141 -0.253
H -1.626 -1.355 -1.548
H -2.264 0.272 -1.570
H -2.499 -1.844 0.573
H -3.741 -0.897 -0.200
H -2.601 1.144 1.082
H -3.696 0.060 1.906
H -1.845 0.311 3.368
H -1.778 -1.306 2.703
H -0.033 1.076 1.974
H 0.443 -0.381 2.817
H 1.296 -0.547 0.616
H -0.026 -1.685 0.670

Harmonic vibrations (cm^-1): 41, 49, 52, 63, 109, 156, 190, 258, 265, 302, 332, 347, 370, 429, 440, 494, 508, 550, 626, 641, 741, 803, 815, 848, 866, 889, 908, 960, 986, 999, 1024, 1049, 1058, 1059, 1079, 1102, 1131, 1142, 1178, 1208, 1223, 1239, 1260, 1282, 1293, 1311, 1319, 1334, 1359, 1377, 1385, 1394, 1396, 1402, 1405, 1411, 1418, 1478, 1484, 1488, 1488, 1491, 1497, 1497, 1501, 1512, 1563, 1749, 2992, 3010, 3012, 3015, 3020, 3027, 3031, 3038, 3050, 3054, 3060, 3065, 3071, 3076, 3082, 3115, 3132, 3158, 3653
Zero-point energy: 743 kJ/mol
Entropy at 298.15 K (vibrations below 60 cm^-1 counted as 60): 475.5 J/(mol K)
Rotational constants (GHz): 1.908, 0.450, 0.405